Computed conformers (isolated molecules, atoms numbered as in the SMILES, hydrogens last, machine-learned potential, ±0.4 kJ/mol):

**COc1nc(OC(F)(F)F)ncc1O**

| conformer | shape | energy above the lowest (kJ/mol) |
| --- | --- | --- |
| 1 | C1-O2-C3-N4 -1°; N4-C5-O6-C7 -180°; C5-O6-C7-F8 180°; C12-C13-O14-H19 180° | 0.00 |
| 2 | C1-O2-C3-N4 -1°; N4-C5-O6-C7 -2°; C5-O6-C7-F8 -179°; C12-C13-O14-H19 180° | 1.15 |

**COc1nc(OC)c(N(C)c2ncsn2)o1**

| conformer | shape | energy above the lowest (kJ/mol) |
| --- | --- | --- |
| 1 | C1-O2-C3-N4 -1°; N4-C5-O6-C7 175°; C5-C8-N9-C10 -104°; C8-N9-C11-N12 -17° | 0.00 |
| 2 | C1-O2-C3-N4 -1°; N4-C5-O6-C7 -19°; C5-C8-N9-C10 93°; C8-N9-C11-N12 4° | 0.92 |
| 3 | C1-O2-C3-N4 -1°; N4-C5-O6-C7 -3°; C5-C8-N9-C10 -91°; C8-N9-C11-N12 7° | 1.33 |
| 4 | C1-O2-C3-N4 -1°; N4-C5-O6-C7 20°; C5-C8-N9-C10 -99°; C8-N9-C11-N12 173° | 4.23 |
| 5 | C1-O2-C3-N4 0°; N4-C5-O6-C7 -27°; C5-C8-N9-C10 98°; C8-N9-C11-N12 -175° | 4.36 |

**COc1nc(Oc2nnn[nH]2)cc(O[C@H]2CNCSC2)n1**

| conformer | shape | energy above the lowest (kJ/mol) |
| --- | --- | --- |
| 1 | C1-O2-C3-N4 180°; N4-C5-O6-C7 0°; C5-O6-C7-N8 179°; C12-C13-O14-C15 175°; C13-O14-C15-C16 163°; O14 on C15 axial; hydrogen bond N11-H···N4 2.10 Å | 0.00 |
| 2 | C1-O2-C3-N4 -180°; N4-C5-O6-C7 -1°; C5-O6-C7-N8 -179°; C12-C13-O14-C15 -180°; C13-O14-C15-C16 161°; hydrogen bond N11-H···N4 2.09 Å | 17.22 |
| 3 | C1-O2-C3-N4 0°; N4-C5-O6-C7 -1°; C5-O6-C7-N8 -180°; C12-C13-O14-C15 179°; C13-O14-C15-C16 163°; hydrogen bond N11-H···N4 2.10 Å | 23.07 |
| 4 | C1-O2-C3-N4 0°; N4-C5-O6-C7 180°; C5-O6-C7-N8 2°; C12-C13-O14-C15 -180°; C13-O14-C15-C16 160°; O14 on C15 equatorial | 23.47 |
| 5 | C1-O2-C3-N4 0°; N4-C5-O6-C7 -179°; C5-O6-C7-N8 10°; C12-C13-O14-C15 177°; C13-O14-C15-C16 83°; O14 on C15 equatorial | 25.28 |

**COc1nc(P(C)C)c2cc(C(F)(F)F)ccc2n1**

| conformer | shape | energy above the lowest (kJ/mol) |
| --- | --- | --- |
| 1 | C1-O2-C3-N4 -179°; N4-C5-P6-C7 -50°; C10-C11-C12-F13 0° | 0.00 |
| 2 | C1-O2-C3-N4 -1°; N4-C5-P6-C7 -105°; C10-C11-C12-F13 -120° | 4.05 |
| 3 | C1-O2-C3-N4 0°; N4-C5-P6-C7 -67°; C10-C11-C12-F13 -124° | 7.48 |

**COc1nc(P(C)C)ns1**

| conformer | shape | energy above the lowest (kJ/mol) |
| --- | --- | --- |
| 1 | C1-O2-C3-N4 0°; N4-C5-P6-C7 -55° | 0.00 |
| 2 | C1-O2-C3-N4 -179°; N4-C5-P6-C7 -159° | 10.56 |

**COc1nc(S(N)(=O)=O)c[nH]1**

| conformer | shape | energy above the lowest (kJ/mol) |
| --- | --- | --- |
| 1 | C1-O2-C3-N4 2°; N4-C5-S6-N7 56°; C5-S6-N7-H15 -66° | 0.00 |
| 2 | C1-O2-C3-N4 -2°; N4-C5-S6-N7 -65°; C5-S6-N7-H15 117° | 3.76 |
| 3 | C1-O2-C3-N4 0°; N4-C5-S6-N7 -178°; C5-S6-N7-H15 115° | 11.11 |
| 4 | C1-O2-C3-N4 178°; N4-C5-S6-N7 52°; C5-S6-N7-H15 -65° | 24.82 |